Conformers (calculated, gas phase, atoms numbered as in the SMILES, hydrogens last, from a machine-learned potential, ±0.4 kJ/mol)

CS[C@@H]1CCC[C@H]1C(F)F:

{"conformer": "1", "shape": "C1-S2-C3-C4 -74°; C6-C7-C8-F9 59°", "energy_above_the_lowest_kj_per_mol": 0.0}
{"conformer": "2", "shape": "C1-S2-C3-C4 -177°; C6-C7-C8-F9 -177°", "energy_above_the_lowest_kj_per_mol": 0.5}
{"conformer": "3", "shape": "C1-S2-C3-C4 -170°; C6-C7-C8-F9 59°", "energy_above_the_lowest_kj_per_mol": 0.5}
{"conformer": "4", "shape": "C1-S2-C3-C4 55°; C6-C7-C8-F9 56°", "energy_above_the_lowest_kj_per_mol": 3.0}
{"conformer": "5", "shape": "C1-S2-C3-C4 61°; C6-C7-C8-F9 175°", "energy_above_the_lowest_kj_per_mol": 7.0}

CS[C@@H]1CCC[C@@H]1Oc1c[nH]cn1:

{"conformer": "1", "shape": "C1-S2-C3-C4 -169°; C6-C7-O8-C9 155°; C7-O8-C9-C10 165°", "energy_above_the_lowest_kj_per_mol": 0.0}
{"conformer": "2", "shape": "C1-S2-C3-C4 -171°; C6-C7-O8-C9 163°; C7-O8-C9-C10 -173°", "energy_above_the_lowest_kj_per_mol": 0.4}
{"conformer": "3", "shape": "C1-S2-C3-C4 -70°; C6-C7-O8-C9 173°; C7-O8-C9-C10 173°", "energy_above_the_lowest_kj_per_mol": 3.3}
{"conformer": "4", "shape": "C1-S2-C3-C4 176°; C6-C7-O8-C9 82°; C7-O8-C9-C10 -175°", "energy_above_the_lowest_kj_per_mol": 3.9}
{"conformer": "5", "shape": "C1-S2-C3-C4 -75°; C6-C7-O8-C9 79°; C7-O8-C9-C10 -178°", "energy_above_the_lowest_kj_per_mol": 5.1}

CS[C@@H]1CCC[C@H]1Oc1c[nH]cn1:

{"conformer": "1", "shape": "C1-S2-C3-C4 -169°; C6-C7-O8-C9 -173°; C7-O8-C9-C10 -168°", "energy_above_the_lowest_kj_per_mol": 0.0}
{"conformer": "2", "shape": "C1-S2-C3-C4 -171°; C6-C7-O8-C9 -74°; C7-O8-C9-C10 163°", "energy_above_the_lowest_kj_per_mol": 3.5}
{"conformer": "3", "shape": "C1-S2-C3-C4 -175°; C6-C7-O8-C9 -74°; C7-O8-C9-C10 168°", "energy_above_the_lowest_kj_per_mol": 4.8}
{"conformer": "4", "shape": "C1-S2-C3-C4 65°; C6-C7-O8-C9 -153°; C7-O8-C9-C10 -156°", "energy_above_the_lowest_kj_per_mol": 9.8}

CS[C@@H]1CCC[C@@H]1[Si](C)(C)C:

{"conformer": "1", "shape": "C1-S2-C3-C4 -72°; C6-C7-Si8-C9 -167°", "energy_above_the_lowest_kj_per_mol": 0.0}
{"conformer": "2", "shape": "C1-S2-C3-C4 -170°; C6-C7-Si8-C9 -76°", "energy_above_the_lowest_kj_per_mol": 3.5}
{"conformer": "3", "shape": "C1-S2-C3-C4 -62°; C6-C7-Si8-C9 -76°", "energy_above_the_lowest_kj_per_mol": 7.3}

CS[C@@H]1CCC[C@H]1[Si](C)(C)C:

{"conformer": "1", "shape": "C1-S2-C3-C4 -73°; C6-C7-Si8-C9 -177°", "energy_above_the_lowest_kj_per_mol": 0.0}
{"conformer": "2", "shape": "C1-S2-C3-C4 -65°; C6-C7-Si8-C9 -65°", "energy_above_the_lowest_kj_per_mol": 2.5}
{"conformer": "3", "shape": "C1-S2-C3-C4 -177°; C6-C7-Si8-C9 -175°", "energy_above_the_lowest_kj_per_mol": 3.3}
{"conformer": "4", "shape": "C1-S2-C3-C4 56°; C6-C7-Si8-C9 61°", "energy_above_the_lowest_kj_per_mol": 5.4}

CS[C@@H]1CCC[C@@]2([C@@H](OB(O)O)C(F)(F)F)CCC[C@@H]12:

{"conformer": "1", "shape": "C1-S2-C3-C4 65°; C6-C7-C8-O9 -72°; C7-C8-O9-B10 -127°; C8-O9-B10-O11 4°; O9-B10-O11-H32 -179°; S2 on C3 equatorial; C8 on C7 equatorial; C17 on C7 axial; C19 on C20 equatorial", "energy_above_the_lowest_kj_per_mol": 0.0}
{"conformer": "2", "shape": "C1-S2-C3-C4 63°; C6-C7-C8-O9 -73°; C7-C8-O9-B10 -134°; C8-O9-B10-O11 159°; O9-B10-O11-H32 175°; S2 on C3 equatorial; C8 on C7 equatorial; C17 on C7 axial; C19 on C20 equatorial", "energy_above_the_lowest_kj_per_mol": 13.6}
{"conformer": "3", "shape": "C1-S2-C3-C4 -70°; C6-C7-C8-O9 -73°; C7-C8-O9-B10 -135°; C8-O9-B10-O11 161°; O9-B10-O11-H32 176°; S2 on C3 equatorial; C8 on C7 equatorial; C17 on C7 axial; C19 on C20 equatorial", "energy_above_the_lowest_kj_per_mol": 15.3}
{"conformer": "4", "shape": "C1-S2-C3-C4 58°; C6-C7-C8-O9 -66°; C7-C8-O9-B10 -120°; C8-O9-B10-O11 1°; O9-B10-O11-H32 -179°", "energy_above_the_lowest_kj_per_mol": 24.1}
{"conformer": "5", "shape": "C1-S2-C3-C4 -70°; C6-C7-C8-O9 53°; C7-C8-O9-B10 87°; C8-O9-B10-O11 15°; O9-B10-O11-H32 2°; S2 on C3 equatorial; C8 on C7 equatorial; C17 on C7 axial; C19 on C20 equatorial", "energy_above_the_lowest_kj_per_mol": 44.4}